Isomers, calculated (isolated molecules, 298.15 K, ±1.3 kJ/mol):

C15H16N4O2

isomer,relative enthalpy (kJ/mol)
C#Cn1ccc(/N=N/[C@@H](c2ccon2)[C@H](OC)C2CC2)c1,0.0
C#Cn1ccc(/N=N/[C@@H](c2ccon2)[C@@H](OC)C2CC2)c1,1.1

C5H11FN2S

isomer,relative enthalpy (kJ/mol)
N[C@@H]1[C@@H](N)CCS[C@@H]1F,0.0
N[C@@H]1[C@H](N)CCS[C@H]1F,2.8
N[C@@H]1[C@H](F)SCC[C@@H]1N,8.7
N[C@H]1[C@H](F)SCC[C@@H]1N,11.1

C14H22ClNO3S

isomer,relative enthalpy (kJ/mol)
N[C@@]1(C=O)C[C@@]23CCO[C@H](Cl)[C@H]2S[C@H]3CC[C@H]1CCO,0.0
N[C@@]1(C=O)C[C@@]23CCO[C@@H](Cl)[C@H]2S[C@H]3CC[C@@H]1CCO,19.1
N[C@@]1(C=O)C[C@]23CCO[C@@H](Cl)[C@@H]2S[C@H]3CC[C@H]1CCO,60.4
N[C@@]1(C=O)C[C@@]23CCO[C@@H](Cl)[C@H]2S[C@@H]3CC[C@H]1CCO,83.1